Electron affinities of radicals (calculated, isolated molecules, 298.15 K, ±2 kJ/mol):

radical,anion,electron affinity (kJ/mol)
CN(C=CC(=O)O)CC[O],CN(C=CC(=O)O)CC[O-],249.1
CN(C=CC([O])=O)CC(C)(C)C,CN(C=CC(=O)[O-])CC(C)(C)C,291.7
CN(C=CC([O])=O)CCO,CN(C=CC(=O)[O-])CCO,322.5